## Bond lengths and angles, computed (gas phase, atoms numbered as in the SMILES, hydrogens last)

### C=C(C)c1ccc(-c2ccccc2)cc1

| bond | length (Å) |
| --- | --- |
| C1=C2 | 1.339 |
| C2-C3 | 1.503 |
| C2-C4 | 1.480 |
| C4:C5 | 1.400 |
| C5:C6 | 1.386 |
| C6:C7 | 1.398 |
| C7-C8 | 1.478 |
| C8:C9 | 1.398 |
| C9:C10 | 1.389 |
| C10:C11 | 1.391 |
| C11:C12 | 1.391 |
| C12:C13 | 1.390 |
| C7:C14 | 1.395 |
| C14:C15 | 1.389 |
| C15:C4 | 1.398 |
| C13:C8 | 1.398 |

| angle | value (degrees) |
| --- | --- |
| C1-C2-C3 | 120.7 |
| C1-C2-C4 | 121.6 |
| C3-C2-C4 | 117.7 |
| C2-C4-C5 | 121.3 |
| C2-C4-C15 | 121.1 |
| C5-C4-C15 | 117.6 |
| C4-C5-C6 | 121.2 |
| C5-C6-C7 | 121.0 |
| C6-C7-C8 | 120.9 |
| C6-C7-C14 | 117.9 |
| C8-C7-C14 | 121.2 |
| C7-C8-C9 | 120.7 |
| C7-C8-C13 | 120.8 |
| C9-C8-C13 | 118.5 |

### C(=C\[C@]12COC[C@H]1CSCN2)/c1cccnn1

| bond | length (Å) |
| --- | --- |
| C1=C2 | 1.336 |
| C2-C3 | 1.499 |
| C3-C4 | 1.527 |
| C4-O5 | 1.417 |
| O5-C6 | 1.432 |
| C6-C7 | 1.536 |
| C7-C8 | 1.523 |
| C8-S9 | 1.806 |
| S9-C10 | 1.822 |
| C10-N11 | 1.442 |
| C1-C12 | 1.466 |
| C12:C13 | 1.402 |
| C13:C14 | 1.373 |
| C14:C15 | 1.395 |
| C15:N16 | 1.328 |
| N16:N17 | 1.331 |
| C7-C3 | 1.551 |
| N17:C12 | 1.340 |
| N11-C3 | 1.460 |

| angle | value (degrees) |
| --- | --- |
| C2-C1-C12 | 125.4 |
| C1-C2-C3 | 124.9 |
| C2-C3-C4 | 111.5 |
| C2-C3-C7 | 112.4 |
| C2-C3-N11 | 112.0 |
| C4-C3-C7 | 98.5 |
| C4-C3-N11 | 107.1 |
| C7-C3-N11 | 114.5 |
| C3-C4-O5 | 104.6 |
| C4-O5-C6 | 107.5 |
| O5-C6-C7 | 106.9 |
| C6-C7-C8 | 115.1 |
| C6-C7-C3 | 102.9 |
| C8-C7-C3 | 115.8 |

### C(=C\[C@]12COC[C@@H]1CSCN2)/c1cccnn1

| bond | length (Å) |
| --- | --- |
| C1=C2 | 1.336 |
| C2-C3 | 1.507 |
| C3-C4 | 1.529 |
| C4-O5 | 1.424 |
| O5-C6 | 1.436 |
| C6-C7 | 1.518 |
| C7-C8 | 1.512 |
| C8-S9 | 1.819 |
| S9-C10 | 1.832 |
| C10-N11 | 1.452 |
| C1-C12 | 1.468 |
| C12:C13 | 1.399 |
| C13:C14 | 1.376 |
| C14:C15 | 1.392 |
| C15:N16 | 1.332 |
| N16:N17 | 1.327 |
| C7-C3 | 1.541 |
| N17:C12 | 1.340 |
| N11-C3 | 1.457 |

| angle | value (degrees) |
| --- | --- |
| C2-C1-C12 | 123.6 |
| C1-C2-C3 | 124.3 |
| C2-C3-C4 | 108.4 |
| C2-C3-C7 | 111.8 |
| C2-C3-N11 | 111.1 |
| C4-C3-C7 | 98.1 |
| C4-C3-N11 | 113.7 |
| C7-C3-N11 | 113.1 |
| C3-C4-O5 | 105.0 |
| C4-O5-C6 | 109.8 |
| O5-C6-C7 | 104.9 |
| C6-C7-C8 | 120.3 |
| C6-C7-C3 | 101.8 |
| C8-C7-C3 | 113.0 |

### OB(O)n1cc2cncnc2c1

| bond | length (Å) |
| --- | --- |
| O1-B2 | 1.359 |
| B2-O3 | 1.357 |
| B2-N4 | 1.456 |
| N4:C5 | 1.375 |
| C5:C6 | 1.380 |
| C6:C7 | 1.416 |
| C7:N8 | 1.306 |
| N8:C9 | 1.383 |
| C9:N10 | 1.303 |
| N10:C11 | 1.368 |
| C11:C12 | 1.377 |
| C12:N4 | 1.382 |
| C11:C6 | 1.435 |

| angle | value (degrees) |
| --- | --- |
| O1-B2-O3 | 127.2 |
| O1-B2-N4 | 116.4 |
| O3-B2-N4 | 116.5 |
| B2-N4-C5 | 124.6 |
| B2-N4-C12 | 124.9 |
| C5-N4-C12 | 110.5 |
| N4-C5-C6 | 107.3 |
| C5-C6-C7 | 136.0 |
| C5-C6-C11 | 107.5 |
| C7-C6-C11 | 116.5 |
| C6-C7-N8 | 121.0 |
| C7-N8-C9 | 117.3 |
| N8-C9-N10 | 128.8 |
| C9-N10-C11 | 114.2 |